**Calculated enthalpies of homolysis (isolated molecules, 298.15 K, machine-learned potential, ±0.6 kcal/mol)**

**CC(=O)Nc1cccc2ccc(O)cc12**

bond,radicals formed,enthalpy of homolysis (kcal/mol)
C-H,CC(=O)Nc1cccc2c[c]c(O)cc12 + [H],113.7
C-H,CC(=O)Nc1cccc2[c]cc(O)cc12 + [H],113.6
C-H,CC(=O)Nc1cc[c]c2ccc(O)cc12 + [H],113.4
C-H,CC(=O)Nc1c[c]cc2ccc(O)cc12 + [H],113.2
C-H,CC(=O)Nc1[c]ccc2ccc(O)cc12 + [H],113.2
C-O,CC(=O)Nc1cccc2cc[c]cc12 + [OH],111.8
C-H,CC(=O)Nc1cccc2ccc(O)[c]c12 + [H],111.5
C-N,CC([NH])=O + Oc1ccc2ccc[c]c2c1,108.5
C-H,[CH2]C(=O)Nc1cccc2ccc(O)cc12 + [H],98.3
N-H,CC(=O)[N]c1cccc2ccc(O)cc12 + [H],90.1
C-C,[CH3] + O=[C]Nc1cccc2ccc(O)cc12,88.1
O-H,CC(=O)Nc1cccc2ccc([O])cc12 + [H],83.9
C-N,C[C]=O + [NH]c1cccc2ccc(O)cc12,76.8

**CC(=O)Nc1cccc2ccc(OC(C)=O)cc12**

bond,radicals formed,enthalpy of homolysis (kcal/mol)
C-H,CC(=O)Nc1cccc2c[c]c(OC(C)=O)cc12 + [H],114.9
C-H,CC(=O)Nc1cc[c]c2ccc(OC(C)=O)cc12 + [H],113.7
C-H,CC(=O)Nc1cccc2[c]cc(OC(C)=O)cc12 + [H],113.5
C-H,CC(=O)Nc1[c]ccc2ccc(OC(C)=O)cc12 + [H],113.2
C-H,CC(=O)Nc1c[c]cc2ccc(OC(C)=O)cc12 + [H],112.8
C-H,CC(=O)Nc1cccc2ccc(OC(C)=O)[c]c12 + [H],109.1
C-N,CC([NH])=O + CC(=O)Oc1ccc2ccc[c]c2c1,109.1
C-O,CC(=O)Nc1cccc2cc[c]cc12 + CC([O])=O,100.6
C-H,[CH2]C(=O)Oc1ccc2cccc(NC(C)=O)c2c1 + [H],98.3
C-H,[CH2]C(=O)Nc1cccc2ccc(OC(C)=O)cc12 + [H],97.9
C-C,CC(=O)Nc1cccc2ccc(O[C]=O)cc12 + [CH3],93.7
N-H,CC(=O)[N]c1cccc2ccc(OC(C)=O)cc12 + [H],91.4
C-C,[CH3] + CC(=O)Oc1ccc2cccc(N[C]=O)c2c1,88.1
C-N,C[C]=O + CC(=O)Oc1ccc2cccc([NH])c2c1,78.1
C-O,CC(=O)Nc1cccc2ccc([O])cc12 + C[C]=O,72.8

**CC(=O)Nc1cccc2ccc(S(C)(=O)=O)cc12**

bond,radicals formed,enthalpy of homolysis (kcal/mol)
C-H,CC(=O)Nc1cccc2c[c]c(S(C)(=O)=O)cc12 + [H],114.6
C-H,CC(=O)Nc1cc[c]c2ccc(S(C)(=O)=O)cc12 + [H],114.0
C-H,CC(=O)Nc1cccc2[c]cc(S(C)(=O)=O)cc12 + [H],113.5
C-H,CC(=O)Nc1[c]ccc2ccc(S(C)(=O)=O)cc12 + [H],113.2
C-H,CC(=O)Nc1c[c]cc2ccc(S(C)(=O)=O)cc12 + [H],112.8
C-H,CC(=O)Nc1cccc2ccc(S(C)(=O)=O)[c]c12 + [H],112.0
C-N,CC([NH])=O + CS(=O)(=O)c1ccc2ccc[c]c2c1,109.7
C-H,[CH2]S(=O)(=O)c1ccc2cccc(NC(C)=O)c2c1 + [H],104.2
C-H,[CH2]C(=O)Nc1cccc2ccc(S(C)(=O)=O)cc12 + [H],97.8
N-H,CC(=O)[N]c1cccc2ccc(S(C)(=O)=O)cc12 + [H],92.7
C-C,[CH3] + CS(=O)(=O)c1ccc2cccc(N[C]=O)c2c1,88.6
C-S,CC(=O)Nc1cccc2cc[c]cc12 + C[S](=O)=O,84.2
C-N,C[C]=O + CS(=O)(=O)c1ccc2cccc([NH])c2c1,79.3
C-S,CC(=O)Nc1cccc2ccc([S](=O)=O)cc12 + [CH3],72.0

**CC(=O)Oc1ccc2cccc(C#N)c2c1**

bond,radicals formed,enthalpy of homolysis (kcal/mol)
C-C,CC(=O)Oc1ccc2ccc[c]c2c1 + [C]#N,134.8
C-H,CC(=O)Oc1[c]c2c(C#N)cccc2cc1 + [H],116.5
C-H,CC(=O)Oc1ccc2cc[c]c(C#N)c2c1 + [H],114.5
C-H,CC(=O)Oc1[c]cc2cccc(C#N)c2c1 + [H],114.1
C-H,CC(=O)Oc1c[c]c2cccc(C#N)c2c1 + [H],113.7
C-H,CC(=O)Oc1ccc2c[c]cc(C#N)c2c1 + [H],113.7
C-H,CC(=O)Oc1ccc2[c]ccc(C#N)c2c1 + [H],113.5
C-O,CC([O])=O + N#Cc1cccc2cc[c]cc12,100.4
C-H,[CH2]C(=O)Oc1ccc2cccc(C#N)c2c1 + [H],98.5
C-C,[CH3] + N#Cc1cccc2ccc(O[C]=O)cc12,94.1
C-O,C[C]=O + N#Cc1cccc2ccc([O])cc12,75.6

**CC(=O)Oc1ccc2cccc(C(=O)O)c2c1**

bond,radicals formed,enthalpy of homolysis (kcal/mol)
C-H,CC(=O)Oc1[c]c2c(C(=O)O)cccc2cc1 + [H],114.4
C-H,CC(=O)Oc1[c]cc2cccc(C(=O)O)c2c1 + [H],114.1
C-H,CC(=O)Oc1c[c]c2cccc(C(=O)O)c2c1 + [H],113.5
C-H,CC(=O)Oc1ccc2c[c]cc(C(=O)O)c2c1 + [H],113.4
C-H,CC(=O)Oc1ccc2cc[c]c(C(=O)O)c2c1 + [H],113.1
C-H,CC(=O)Oc1ccc2[c]ccc(C(=O)O)c2c1 + [H],113.1
O-H,CC(=O)Oc1ccc2cccc(C([O])=O)c2c1 + [H],108.5
C-O,CC(=O)Oc1ccc2cccc([C]=O)c2c1 + [OH],107.5
C-C,CC(=O)Oc1ccc2ccc[c]c2c1 + O=[C]O,105.1
C-O,CC([O])=O + O=C(O)c1cccc2cc[c]cc12,100.3
C-H,[CH2]C(=O)Oc1ccc2cccc(C(=O)O)c2c1 + [H],98.5
C-C,[CH3] + O=[C]Oc1ccc2cccc(C(=O)O)c2c1,93.2
C-O,C[C]=O + [O]c1ccc2cccc(C(=O)O)c2c1,75.3

**CC(=O)Oc1ccc2cccc(C(C)=O)c2c1**

bond,radicals formed,enthalpy of homolysis (kcal/mol)
C-H,CC(=O)Oc1[c]cc2cccc(C(C)=O)c2c1 + [H],114.1
C-H,CC(=O)Oc1c[c]c2cccc(C(C)=O)c2c1 + [H],113.3
C-H,CC(=O)Oc1[c]c2c(C(C)=O)cccc2cc1 + [H],113.3
C-H,CC(=O)Oc1ccc2c[c]cc(C(C)=O)c2c1 + [H],113.2
C-H,CC(=O)Oc1ccc2[c]ccc(C(C)=O)c2c1 + [H],113.1
C-H,CC(=O)Oc1ccc2cc[c]c(C(C)=O)c2c1 + [H],110.8
C-O,CC([O])=O + CC(=O)c1cccc2cc[c]cc12,100.3
C-H,[CH2]C(=O)Oc1ccc2cccc(C(C)=O)c2c1 + [H],98.5
C-H,[CH2]C(=O)c1cccc2ccc(OC(C)=O)cc12 + [H],95.9
C-C,CC(=O)Oc1ccc2ccc[c]c2c1 + C[C]=O,95.6
C-C,[CH3] + CC(=O)c1cccc2ccc(O[C]=O)cc12,95.2
C-C,CC(=O)Oc1ccc2cccc([C]=O)c2c1 + [CH3],82.5
C-O,C[C]=O + CC(=O)c1cccc2ccc([O])cc12,75.0

**CC(=O)Oc1ccc2cccc(C(C)C)c2c1**

bond,radicals formed,enthalpy of homolysis (kcal/mol)
C-H,CC(=O)Oc1[c]cc2cccc(C(C)C)c2c1 + [H],114.5
C-H,CC(=O)Oc1ccc2[c]ccc(C(C)C)c2c1 + [H],113.3
C-H,CC(=O)Oc1c[c]c2cccc(C(C)C)c2c1 + [H],113.2
C-H,CC(=O)Oc1ccc2c[c]cc(C(C)C)c2c1 + [H],112.6
C-H,CC(=O)Oc1[c]c2c(C(C)C)cccc2cc1 + [H],111.6
C-H,CC(=O)Oc1ccc2cc[c]c(C(C)C)c2c1 + [H],111.6
C-H,[CH2]C(C)c1cccc2ccc(OC(C)=O)cc12 + [H],101.5
C-O,CC([O])=O + CC(C)c1cccc2cc[c]cc12,100.3
C-C,CC(=O)Oc1ccc2ccc[c]c2c1 + C[CH]C,100.2
C-H,[CH2]C(=O)Oc1ccc2cccc(C(C)C)c2c1 + [H],98.6
C-C,[CH3] + CC(C)c1cccc2ccc(O[C]=O)cc12,93.0
C-H,C[C](C)c1cccc2ccc(OC(C)=O)cc12 + [H],88.6
C-C,C[CH]c1cccc2ccc(OC(C)=O)cc12 + [CH3],75.2
C-O,C[C]=O + CC(C)c1cccc2ccc([O])cc12,73.4

**CC(=O)Oc1ccc2cccc(C(F)(F)F)c2c1**

bond,radicals formed,enthalpy of homolysis (kcal/mol)
C-F,CC(=O)Oc1ccc2cccc([C](F)F)c2c1 + [F],118.4
C-H,CC(=O)Oc1[c]cc2cccc(C(F)(F)F)c2c1 + [H],114.2
C-H,CC(=O)Oc1[c]c2c(C(F)(F)F)cccc2cc1 + [H],114.1
C-H,CC(=O)Oc1ccc2cc[c]c(C(F)(F)F)c2c1 + [H],114.0
C-H,CC(=O)Oc1ccc2c[c]cc(C(F)(F)F)c2c1 + [H],113.7
C-H,CC(=O)Oc1c[c]c2cccc(C(F)(F)F)c2c1 + [H],113.6
C-H,CC(=O)Oc1ccc2[c]ccc(C(F)(F)F)c2c1 + [H],113.4
C-C,CC(=O)Oc1ccc2ccc[c]c2c1 + F[C](F)F,109.9
C-O,CC([O])=O + FC(F)(F)c1cccc2cc[c]cc12,100.4
C-H,[CH2]C(=O)Oc1ccc2cccc(C(F)(F)F)c2c1 + [H],98.5
C-C,[CH3] + O=[C]Oc1ccc2cccc(C(F)(F)F)c2c1,94.7
C-O,C[C]=O + [O]c1ccc2cccc(C(F)(F)F)c2c1,75.3